Dissociation curves (computed, isolated molecules, molecules kept rigid in the shapes that they have in contact, zero with the same shapes far apart, ±0.4 kJ/mol):

C=CCN=C=N and S, C···S:

{"distance_angstrom": 3.20, "energy_kj_per_mol": -10}
{"distance_angstrom": 3.40, "energy_kj_per_mol": -16}
{"distance_angstrom": 3.60, "energy_kj_per_mol": -18}
{"distance_angstrom": 3.80, "energy_kj_per_mol": -17}
{"distance_angstrom": 4.00, "energy_kj_per_mol": -15}
{"distance_angstrom": 4.30, "energy_kj_per_mol": -12}
{"distance_angstrom": 4.60, "energy_kj_per_mol": -9}
{"distance_angstrom": 5.10, "energy_kj_per_mol": -6}
{"distance_angstrom": 5.60, "energy_kj_per_mol": -4}
{"distance_angstrom": 6.60, "energy_kj_per_mol": -2}
{"distance_angstrom": 7.60, "energy_kj_per_mol": -1}
{"distance_angstrom": 9.60, "energy_kj_per_mol": 0}

C=O and CCl, C···Cl:

{"distance_angstrom": 2.81, "energy_kj_per_mol": -6}
{"distance_angstrom": 3.01, "energy_kj_per_mol": -13}
{"distance_angstrom": 3.21, "energy_kj_per_mol": -14}
{"distance_angstrom": 3.41, "energy_kj_per_mol": -13}
{"distance_angstrom": 3.61, "energy_kj_per_mol": -12}
{"distance_angstrom": 3.91, "energy_kj_per_mol": -9}
{"distance_angstrom": 4.21, "energy_kj_per_mol": -7}
{"distance_angstrom": 4.71, "energy_kj_per_mol": -4}
{"distance_angstrom": 5.21, "energy_kj_per_mol": -3}
{"distance_angstrom": 6.21, "energy_kj_per_mol": -1}
{"distance_angstrom": 7.21, "energy_kj_per_mol": -1}
{"distance_angstrom": 9.21, "energy_kj_per_mol": 0}

C=CN(C)CBr and ClC(Cl)Cl, Br···Cl:

{"distance_angstrom": 3.51, "energy_kj_per_mol": -17}
{"distance_angstrom": 3.71, "energy_kj_per_mol": -23}
{"distance_angstrom": 3.91, "energy_kj_per_mol": -24}
{"distance_angstrom": 4.11, "energy_kj_per_mol": -23}
{"distance_angstrom": 4.31, "energy_kj_per_mol": -21}
{"distance_angstrom": 4.61, "energy_kj_per_mol": -17}
{"distance_angstrom": 4.91, "energy_kj_per_mol": -13}
{"distance_angstrom": 5.41, "energy_kj_per_mol": -8}
{"distance_angstrom": 5.91, "energy_kj_per_mol": -5}
{"distance_angstrom": 6.91, "energy_kj_per_mol": -1}
{"distance_angstrom": 7.91, "energy_kj_per_mol": 0}
{"distance_angstrom": 9.91, "energy_kj_per_mol": 0}